Isomers, computed (gas phase, 298.15 K)

**C7H11F3OSi (±0.9 kJ/mol)**

isomer: enthalpy above the lowest of these (kJ/mol)
C=C[C@@H]([SiH3])OC/C=C\C(F)(F)F: 13.5
C=C[C@@H]([SiH3])OC/C=C/C(F)(F)F: 0.0

**C6H11NOS (±0.8 kJ/mol)**

C#CCC[C@@H](N)[S@](C)=O: 4.7
C#CCC[C@@H](N)[S@@](C)=O: 0.0

**C7H13N3O (±2 kJ/mol)**

CN(C)C[C@@](N)(C#N)[C@H]1CO1: 237.9
CC(C)C[C@@H](C)C(=O)N=[N+]=[N-]: 148.0
CN(C)CC(=O)N(C)CC#N: 113.0
CC(=O)CC[C@@](N)(C#N)CN: 56.6
CN(CCN)C(=O)CCC#N: 48.3
CC[C@@](N)(C#N)CNC(C)=O: 0.0

**C9H7FN2O3 (±1 kJ/mol)**

O=C1N[C@@H](F)[C@H]1c1ccc([N+](=O)[O-])cc1: 3.3
O=C1N[C@@H](F)[C@@H]1c1ccc([N+](=O)[O-])cc1: 0.0